A distorted molecule, computed positions (Å) and forces (meV/Å, ±9). Atoms in the order of the SMILES, hydrogens last

## COC(=O)C[SiH3]

Energy above the relaxed shape: 6448 meV

14
positions, forces
C -0.289 2.358 -1.057 -11262 -20937 -7806
O 0.514 1.144 -0.461 -1858 72 -2331
C -0.082 -0.275 -0.979 8787 6108 8241
O -1.039 -0.357 -1.478 -10578 -856 -7300
C 0.614 -1.094 -0.097 1081 -2885 2289
Si -0.130 -1.473 1.682 9907 4665 1509
H -1.343 2.096 -0.721 1379 1567 -244
H -0.285 1.972 -2.303 -47 2077 3455
H 0.209 2.980 -0.833 10800 15443 5076
H 0.646 -2.050 -0.564 651 -1145 -197
H 1.559 -0.664 0.115 1096 -59 -7
H -1.163 -2.071 1.546 -8361 -4505 -885
H 0.910 -2.461 2.535 -1321 1357 -1382
H -0.148 -0.140 2.432 -273 -901 -418